## Enthalpies of homolysis (computed, isolated molecules, 298.15 K, machine-learned potential, ±3 kJ/mol)

### Sc1ccc2cc(-c3ccccc3)oc2c1

{"bond": "C-C", "radicals_formed": "Sc1ccc2c[c]oc2c1 + [c]1ccccc1", "enthalpy_of_homolysis_kj_per_mol": 536.2}
{"bond": "C-H", "radicals_formed": "Sc1ccc2[c]c(-c3ccccc3)oc2c1 + [H]", "enthalpy_of_homolysis_kj_per_mol": 501.4}
{"bond": "C-H", "radicals_formed": "Sc1[c]c2oc(-c3ccccc3)cc2cc1 + [H]", "enthalpy_of_homolysis_kj_per_mol": 481.7}
{"bond": "C-H", "radicals_formed": "Sc1c[c]c2cc(-c3ccccc3)oc2c1 + [H]", "enthalpy_of_homolysis_kj_per_mol": 474.5}
{"bond": "C-H", "radicals_formed": "Sc1[c]cc2cc(-c3ccccc3)oc2c1 + [H]", "enthalpy_of_homolysis_kj_per_mol": 473.9}
{"bond": "C-H", "radicals_formed": "Sc1ccc2cc(-c3cc[c]cc3)oc2c1 + [H]", "enthalpy_of_homolysis_kj_per_mol": 473.2}
{"bond": "C-H", "radicals_formed": "Sc1ccc2cc(-c3c[c]ccc3)oc2c1 + [H]", "enthalpy_of_homolysis_kj_per_mol": 471.8}
{"bond": "C-H", "radicals_formed": "Sc1ccc2cc(-c3[c]cccc3)oc2c1 + [H]", "enthalpy_of_homolysis_kj_per_mol": 471.8}
{"bond": "C-S", "radicals_formed": "[SH] + [c]1ccc2cc(-c3ccccc3)oc2c1", "enthalpy_of_homolysis_kj_per_mol": 366.8}
{"bond": "S-H", "radicals_formed": "[S]c1ccc2cc(-c3ccccc3)oc2c1 + [H]", "enthalpy_of_homolysis_kj_per_mol": 326.0}

### Sc1ccc2cc(Cc3ccccc3)oc2c1

{"bond": "C-H", "radicals_formed": "Sc1ccc2[c]c(Cc3ccccc3)oc2c1 + [H]", "enthalpy_of_homolysis_kj_per_mol": 504.9}
{"bond": "C-H", "radicals_formed": "Sc1[c]c2oc(Cc3ccccc3)cc2cc1 + [H]", "enthalpy_of_homolysis_kj_per_mol": 481.3}
{"bond": "C-H", "radicals_formed": "Sc1[c]cc2cc(Cc3ccccc3)oc2c1 + [H]", "enthalpy_of_homolysis_kj_per_mol": 476.2}
{"bond": "C-H", "radicals_formed": "Sc1c[c]c2cc(Cc3ccccc3)oc2c1 + [H]", "enthalpy_of_homolysis_kj_per_mol": 474.6}
{"bond": "C-H", "radicals_formed": "Sc1ccc2cc(Cc3cc[c]cc3)oc2c1 + [H]", "enthalpy_of_homolysis_kj_per_mol": 472.5}
{"bond": "C-H", "radicals_formed": "Sc1ccc2cc(Cc3[c]cccc3)oc2c1 + [H]", "enthalpy_of_homolysis_kj_per_mol": 472.4}
{"bond": "C-H", "radicals_formed": "Sc1ccc2cc(Cc3c[c]ccc3)oc2c1 + [H]", "enthalpy_of_homolysis_kj_per_mol": 471.5}
{"bond": "C-C", "radicals_formed": "Sc1ccc2c[c]oc2c1 + [CH2]c1ccccc1", "enthalpy_of_homolysis_kj_per_mol": 422.5}
{"bond": "C-S", "radicals_formed": "[SH] + [c]1ccc2cc(Cc3ccccc3)oc2c1", "enthalpy_of_homolysis_kj_per_mol": 366.4}
{"bond": "C-C", "radicals_formed": "[CH2]c1cc2ccc(S)cc2o1 + [c]1ccccc1", "enthalpy_of_homolysis_kj_per_mol": 363.9}
{"bond": "C-H", "radicals_formed": "Sc1ccc2cc([CH]c3ccccc3)oc2c1 + [H]", "enthalpy_of_homolysis_kj_per_mol": 333.2}
{"bond": "S-H", "radicals_formed": "[S]c1ccc2cc(Cc3ccccc3)oc2c1 + [H]", "enthalpy_of_homolysis_kj_per_mol": 326.5}

### Sc1ccc2cc(Cl)oc2c1

{"bond": "C-H", "radicals_formed": "Sc1ccc2[c]c(Cl)oc2c1 + [H]", "enthalpy_of_homolysis_kj_per_mol": 508.1}
{"bond": "C-H", "radicals_formed": "Sc1[c]c2oc(Cl)cc2cc1 + [H]", "enthalpy_of_homolysis_kj_per_mol": 483.0}
{"bond": "C-H", "radicals_formed": "Sc1c[c]c2cc(Cl)oc2c1 + [H]", "enthalpy_of_homolysis_kj_per_mol": 475.7}
{"bond": "C-H", "radicals_formed": "Sc1[c]cc2cc(Cl)oc2c1 + [H]", "enthalpy_of_homolysis_kj_per_mol": 474.4}
{"bond": "C-Cl", "radicals_formed": "Sc1ccc2c[c]oc2c1 + [Cl]", "enthalpy_of_homolysis_kj_per_mol": 424.0}
{"bond": "C-S", "radicals_formed": "[SH] + Clc1cc2cc[c]cc2o1", "enthalpy_of_homolysis_kj_per_mol": 366.5}
{"bond": "S-H", "radicals_formed": "[S]c1ccc2cc(Cl)oc2c1 + [H]", "enthalpy_of_homolysis_kj_per_mol": 329.7}

### Sc1ccc2ccoc2c1

{"bond": "C-H", "radicals_formed": "Sc1ccc2[c]coc2c1 + [H]", "enthalpy_of_homolysis_kj_per_mol": 503.0}
{"bond": "C-H", "radicals_formed": "Sc1ccc2c[c]oc2c1 + [H]", "enthalpy_of_homolysis_kj_per_mol": 500.9}
{"bond": "C-H", "radicals_formed": "Sc1[c]c2occc2cc1 + [H]", "enthalpy_of_homolysis_kj_per_mol": 481.9}
{"bond": "C-H", "radicals_formed": "Sc1c[c]c2ccoc2c1 + [H]", "enthalpy_of_homolysis_kj_per_mol": 474.5}
{"bond": "C-H", "radicals_formed": "Sc1[c]cc2ccoc2c1 + [H]", "enthalpy_of_homolysis_kj_per_mol": 474.3}
{"bond": "C-S", "radicals_formed": "[SH] + [c]1ccc2ccoc2c1", "enthalpy_of_homolysis_kj_per_mol": 366.4}
{"bond": "S-H", "radicals_formed": "[S]c1ccc2ccoc2c1 + [H]", "enthalpy_of_homolysis_kj_per_mol": 329.6}

### c1cc2cc(C3CC3)oc2cc1C1CC1

{"bond": "C-C", "radicals_formed": "[c]1cc2ccc(C3CC3)cc2o1 + [CH]1CC1", "enthalpy_of_homolysis_kj_per_mol": 511.9}
{"bond": "C-H", "radicals_formed": "[c]1c(C2CC2)oc2cc(C3CC3)ccc12 + [H]", "enthalpy_of_homolysis_kj_per_mol": 502.6}
{"bond": "C-H", "radicals_formed": "[c]1c(C2CC2)ccc2cc(C3CC3)oc12 + [H]", "enthalpy_of_homolysis_kj_per_mol": 478.5}
{"bond": "C-C", "radicals_formed": "[c]1ccc2cc(C3CC3)oc2c1 + [CH]1CC1", "enthalpy_of_homolysis_kj_per_mol": 474.0}
{"bond": "C-H", "radicals_formed": "[c]1cc(C2CC2)cc2oc(C3CC3)cc12 + [H]", "enthalpy_of_homolysis_kj_per_mol": 473.2}
{"bond": "C-H", "radicals_formed": "[c]1cc2cc(C3CC3)oc2cc1C1CC1 + [H]", "enthalpy_of_homolysis_kj_per_mol": 470.5}
{"bond": "C-H", "radicals_formed": "[CH]1CC1c1cc2ccc(C3CC3)cc2o1 + [H]", "enthalpy_of_homolysis_kj_per_mol": 455.0}
{"bond": "C-H", "radicals_formed": "[CH]1CC1c1ccc2cc(C3CC3)oc2c1 + [H]", "enthalpy_of_homolysis_kj_per_mol": 451.7}
{"bond": "C-H", "radicals_formed": "c1cc2cc([C]3CC3)oc2cc1C1CC1 + [H]", "enthalpy_of_homolysis_kj_per_mol": 404.1}
{"bond": "C-H", "radicals_formed": "c1cc2cc(C3CC3)oc2cc1[C]1CC1 + [H]", "enthalpy_of_homolysis_kj_per_mol": 403.7}

### c1ccc(-c2ccc3ccoc3c2)cc1

{"bond": "C-H", "radicals_formed": "[c]1coc2cc(-c3ccccc3)ccc12 + [H]", "enthalpy_of_homolysis_kj_per_mol": 502.7}
{"bond": "C-H", "radicals_formed": "[c]1cc2ccc(-c3ccccc3)cc2o1 + [H]", "enthalpy_of_homolysis_kj_per_mol": 499.9}
{"bond": "C-C", "radicals_formed": "[c]1ccccc1 + [c]1ccc2ccoc2c1", "enthalpy_of_homolysis_kj_per_mol": 494.8}
{"bond": "C-H", "radicals_formed": "[c]1c(-c2ccccc2)ccc2ccoc12 + [H]", "enthalpy_of_homolysis_kj_per_mol": 481.2}
{"bond": "C-H", "radicals_formed": "[c]1cc(-c2ccccc2)cc2occc12 + [H]", "enthalpy_of_homolysis_kj_per_mol": 474.3}
{"bond": "C-H", "radicals_formed": "[c]1cc2ccoc2cc1-c1ccccc1 + [H]", "enthalpy_of_homolysis_kj_per_mol": 472.8}
{"bond": "C-H", "radicals_formed": "[c]1ccc(-c2ccc3ccoc3c2)cc1 + [H]", "enthalpy_of_homolysis_kj_per_mol": 472.7}
{"bond": "C-H", "radicals_formed": "[c]1cccc(-c2ccc3ccoc3c2)c1 + [H]", "enthalpy_of_homolysis_kj_per_mol": 471.0}
{"bond": "C-H", "radicals_formed": "[c]1ccccc1-c1ccc2ccoc2c1 + [H]", "enthalpy_of_homolysis_kj_per_mol": 470.8}

### c1ccc(Cc2ccc3ccoc3c2)cc1

{"bond": "C-H", "radicals_formed": "[c]1coc2cc(Cc3ccccc3)ccc12 + [H]", "enthalpy_of_homolysis_kj_per_mol": 502.5}
{"bond": "C-H", "radicals_formed": "[c]1cc2ccc(Cc3ccccc3)cc2o1 + [H]", "enthalpy_of_homolysis_kj_per_mol": 499.9}
{"bond": "C-H", "radicals_formed": "[c]1c(Cc2ccccc2)ccc2ccoc12 + [H]", "enthalpy_of_homolysis_kj_per_mol": 481.0}
{"bond": "C-H", "radicals_formed": "[c]1cc2ccoc2cc1Cc1ccccc1 + [H]", "enthalpy_of_homolysis_kj_per_mol": 474.6}
{"bond": "C-H", "radicals_formed": "[c]1cc(Cc2ccccc2)cc2occc12 + [H]", "enthalpy_of_homolysis_kj_per_mol": 473.9}
{"bond": "C-H", "radicals_formed": "[c]1ccc(Cc2ccc3ccoc3c2)cc1 + [H]", "enthalpy_of_homolysis_kj_per_mol": 472.3}
{"bond": "C-H", "radicals_formed": "[c]1ccccc1Cc1ccc2ccoc2c1 + [H]", "enthalpy_of_homolysis_kj_per_mol": 471.0}
{"bond": "C-H", "radicals_formed": "[c]1cccc(Cc2ccc3ccoc3c2)c1 + [H]", "enthalpy_of_homolysis_kj_per_mol": 470.5}
{"bond": "C-C", "radicals_formed": "[CH2]c1ccccc1 + [c]1ccc2ccoc2c1", "enthalpy_of_homolysis_kj_per_mol": 380.5}
{"bond": "C-C", "radicals_formed": "[c]1ccccc1 + [CH2]c1ccc2ccoc2c1", "enthalpy_of_homolysis_kj_per_mol": 375.9}
{"bond": "C-H", "radicals_formed": "[CH](c1ccccc1)c1ccc2ccoc2c1 + [H]", "enthalpy_of_homolysis_kj_per_mol": 344.9}

### c1ccc2oc(C3CC3)cc2c1

{"bond": "C-C", "radicals_formed": "[c]1cc2ccccc2o1 + [CH]1CC1", "enthalpy_of_homolysis_kj_per_mol": 509.0}
{"bond": "C-H", "radicals_formed": "[c]1c(C2CC2)oc2ccccc12 + [H]", "enthalpy_of_homolysis_kj_per_mol": 501.7}
{"bond": "C-H", "radicals_formed": "[c]1cccc2cc(C3CC3)oc12 + [H]", "enthalpy_of_homolysis_kj_per_mol": 480.6}
{"bond": "C-H", "radicals_formed": "[c]1cccc2oc(C3CC3)cc12 + [H]", "enthalpy_of_homolysis_kj_per_mol": 473.9}
{"bond": "C-H", "radicals_formed": "[c]1ccc2oc(C3CC3)cc2c1 + [H]", "enthalpy_of_homolysis_kj_per_mol": 473.3}
{"bond": "C-H", "radicals_formed": "[c]1ccc2cc(C3CC3)oc2c1 + [H]", "enthalpy_of_homolysis_kj_per_mol": 472.9}
{"bond": "C-H", "radicals_formed": "[CH]1CC1c1cc2ccccc2o1 + [H]", "enthalpy_of_homolysis_kj_per_mol": 455.8}
{"bond": "C-H", "radicals_formed": "c1ccc2oc([C]3CC3)cc2c1 + [H]", "enthalpy_of_homolysis_kj_per_mol": 398.8}